Bond strengths, calculated (gas phase, 298.15 K, some bonds left out, from a machine-learned potential, ±2 kJ/mol):

N#CCCC(=O)N=Cc1cccs1

bond: radicals formed, bond dissociation enthalpy (kJ/mol)
- C-C: [CH2]CC#N + O=[C]N=Cc1cccs1, 280
- C-C: [CH2]C#N + [CH2]C(=O)N=Cc1cccs1, 326
- C-N: N#CCC[C]=O + [N]=Cc1cccs1, 340
- C-H: N#C[CH]CC(=O)N=Cc1cccs1 + [H], 389
- C-H: N#CC[CH]C(=O)N=Cc1cccs1 + [H], 393
- C-H: N#CCCC(=O)N=[C]c1cccs1 + [H], 416
- C-C: [CH]=NC(=O)CCC#N + [c]1cccs1, 480
- C-H: N#CCCC(=O)N=Cc1[c]ccs1 + [H], 486
- C-H: N#CCCC(=O)N=Cc1c[c]cs1 + [H], 486
- C-H: N#CCCC(=O)N=Cc1cc[c]s1 + [H], 491
- C-C: [C]#N + [CH2]CC(=O)N=Cc1cccs1, 504

N#Cc1ccc(C=NC(=O)CCN)cc1

- C-C: N#Cc1ccc(C=N[C]=O)cc1 + [CH2]CN, 280
- C-C: [CH2]C(=O)N=Cc1ccc(C#N)cc1 + [CH2]N, 329
- C-N: [N]=Cc1ccc(C#N)cc1 + NCC[C]=O, 332
- C-N: [CH2]CC(=O)N=Cc1ccc(C#N)cc1 + [NH2], 364
- C-H: N#Cc1ccc(C=NC(=O)C[CH]N)cc1 + [H], 385
- C-H: N#Cc1ccc(C=NC(=O)[CH]CN)cc1 + [H], 391
- C-H: N#Cc1ccc([C]=NC(=O)CCN)cc1 + [H], 418
- N-H: N#Cc1ccc(C=NC(=O)CC[NH])cc1 + [H], 423
- C-C: N#Cc1cc[c]cc1 + [CH]=NC(=O)CCN, 450
- C-H: N#Cc1[c]cc(C=NC(=O)CCN)cc1 + [H], 480
- C-H: N#Cc1c[c]c(C=NC(=O)CCN)cc1 + [H], 482
- C-C: [C]#N + NCCC(=O)N=Cc1cc[c]cc1, 556

N#Cc1ccc(CC(=O)N=CC(=O)O)cc1

- C-C: [CH2]c1ccc(C#N)cc1 + O=[C]N=CC(=O)O, 199
- C-N: N#Cc1ccc(C[C]=O)cc1 + [N]=CC(=O)O, 323
- C-H: N#Cc1ccc([CH]C(=O)N=CC(=O)O)cc1 + [H], 350
- C-C: [CH]=NC(=O)Cc1ccc(C#N)cc1 + O=[C]O, 372
- C-C: N#Cc1cc[c]cc1 + [CH2]C(=O)N=CC(=O)O, 407
- C-H: N#Cc1ccc(CC(=O)N=[C]C(=O)O)cc1 + [H], 426
- C-H: N#Cc1c[c]c(CC(=O)N=CC(=O)O)cc1 + [H], 476
- C-H: N#Cc1[c]cc(CC(=O)N=CC(=O)O)cc1 + [H], 479
- C-C: [C]#N + O=C(O)C=NC(=O)Cc1cc[c]cc1, 556

NC(=O)CC(=O)N=CB(O)O

- C-C: [CH2]C(N)=O + O=[C]N=CB(O)O, 263
- C-N: NC(=O)C[C]=O + [N]=CB(O)O, 308
- C-C: N[C]=O + [CH2]C(=O)N=CB(O)O, 344
- C-H: NC(=O)[CH]C(=O)N=CB(O)O + [H], 383
- C-H: NC(=O)CC(=O)N=[C]B(O)O + [H], 385
- C-N: [NH2] + O=[C]CC(=O)N=CB(O)O, 423
- C-B: [CH]=NC(=O)CC(N)=O + O[B]O, 434
- N-H: [NH]C(=O)CC(=O)N=CB(O)O + [H], 479
- O-H: NC(=O)CC(=O)N=CB([O])O + [H], 488

NC(=O)CC(=O)N=C[SiH3]

- C-C: [CH2]C(N)=O + O=[C]N=C[SiH3], 266
- C-N: NC(=O)C[C]=O + [N]=C[SiH3], 296
- C-C: N[C]=O + [CH2]C(=O)N=C[SiH3], 341
- C-Si: [CH]=NC(=O)CC(N)=O + [SiH3], 343
- Si-H: NC(=O)CC(=O)N=C[SiH2] + [H], 375
- C-H: NC(=O)CC(=O)N=[C][SiH3] + [H], 378
- C-H: NC(=O)[CH]C(=O)N=C[SiH3] + [H], 382
- C-N: [NH2] + O=[C]CC(=O)N=C[SiH3], 422
- N-H: [NH]C(=O)CC(=O)N=C[SiH3] + [H], 478

NCC(=O)N=Cc1cccs1

- C-C: [CH2]N + O=[C]N=Cc1cccs1, 247
- C-H: N[CH]C(=O)N=Cc1cccs1 + [H], 312
- C-N: NC[C]=O + [N]=Cc1cccs1, 332
- C-N: [NH2] + [CH2]C(=O)N=Cc1cccs1, 338
- C-H: NCC(=O)N=[C]c1cccs1 + [H], 413
- N-H: [NH]CC(=O)N=Cc1cccs1 + [H], 418
- C-C: [CH]=NC(=O)CN + [c]1cccs1, 475
- C-H: NCC(=O)N=Cc1c[c]cs1 + [H], 485
- C-H: NCC(=O)N=Cc1[c]ccs1 + [H], 486
- C-H: NCC(=O)N=Cc1cc[c]s1 + [H], 491

O=C(CB(O)O)N=CC1CCC1

- C-C: O=[C]N=CC1CCC1 + [CH2]B(O)O, 308
- C-N: O=[C]CB(O)O + [N]=CC1CCC1, 329
- C-H: O=C(CB(O)O)N=C[C]1CCC1 + [H], 357
- C-H: O=C([CH]B(O)O)N=CC1CCC1 + [H], 389
- C-C: [CH]=NC(=O)CB(O)O + [CH]1CCC1, 393
- C-H: O=C(CB(O)O)N=[C]C1CCC1 + [H], 412
- C-H: O=C(CB(O)O)N=CC1C[CH]C1 + [H], 420
- C-H: O=C(CB(O)O)N=CC1[CH]CC1 + [H], 422
- C-B: [CH2]C(=O)N=CC1CCC1 + O[B]O, 434
- O-H: [O]B(O)CC(=O)N=CC1CCC1 + [H], 484
- B-O: O=C(C[B]O)N=CC1CCC1 + [OH], 627

O=C(CBr)N=CB(O)O

- C-Br: [CH2]C(=O)N=CB(O)O + [Br], 261
- C-C: O=[C]N=CB(O)O + [CH2]Br, 262
- C-N: O=[C]CBr + [N]=CB(O)O, 299
- C-H: O=C([CH]Br)N=CB(O)O + [H], 385
- C-H: O=C(CBr)N=[C]B(O)O + [H], 393
- C-B: [CH]=NC(=O)CBr + O[B]O, 436
- O-H: [O]B(O)C=NC(=O)CBr + [H], 492